Tautomeric equilibria, calculated (isolated molecules, 298.15 K, ±0.5 kcal/mol)

tautomer A: tautomer B, ΔH (A to B) (kcal/mol), ΔG (A to B) (kcal/mol), B at equilibrium (%)
- O=S(=O)(CBr)NC=[N+]([O-])O: O=[N+]([O-])CNS(=O)(=O)CBr, -12.0, -11.7, >99
- CC(C)C1C=C(O)N(N)C1: CC(C)C1CC(=O)N(N)C1, -24.1, -24.7, >99
- C=C(O)Nc1ccc(OC)nn1: COc1ccc(NC(C)=O)nn1, -22.4, -23.2, >99
- C=C(O)N=c1ccc(OC)n[nH]1: COc1ccc(NC(C)=O)nn1, -28.5, -29.4, >99
- COc1ccc(N=C(C)O)nn1: COc1ccc(NC(C)=O)nn1, -4.7, -5.7, >99
- COc1ccc(=NC(C)=O)[nH]n1: COc1ccc(NC(C)=O)nn1, -4.3, -4.9, >99
- CCC(=O)C(O)CO: CCC(O)C(O)C=O, 4.9, 5.0, <1
- CCC(O)C(O)=CO: CCC(O)C(O)C=O, -6.6, -6.3, >99
- CC=C(O)C(O)CO: CCC(O)C(O)C=O, -6.2, -6.1, >99
- CCC(O)C(=O)CO: CCC(O)C(O)C=O, 2.9, 3.1, <1
- COCN=C(O)C=C(O)O: COCNC(=O)CC(=O)O, -20.4, -21.8, >99
- COCN=C(O)CC(=O)O: COCNC(=O)CC(=O)O, -12.3, -12.5, >99
- COCNC(O)=CC(=O)O: COCNC(=O)CC(=O)O, -6.6, -7.8, >99
- COCNC(=O)C=C(O)O: COCNC(=O)CC(=O)O, -9.6, -10.5, >99
- CCC(O)(C=[N+]([O-])O)OC: CCC(O)(C[N+](=O)[O-])OC, -12.6, -12.5, >99